Enthalpies of isomers (computed, isolated molecules, 298.15 K, machine-learned potential, ±1 kJ/mol):

**C9H13NO**

isomer	enthalpy above the lowest of these (kJ/mol)
C#CCCN(C)/C=C/C(C)=O	0
C#CCCN(C)/C=C\C(C)=O	19

**C5H9N**

isomer	enthalpy above the lowest of these (kJ/mol)
C=CCC(C)=N	0
CN1C=CCC1	4
C/C=C/C=N/C	11
C=C/C(C)=N/C	19
C=CC(=C)CN	30
C=CC/N=C/C	31
C=CC/C=N/C	37
C=CCN1CC1	116
C#CCNCC	119
CC#CN(C)C	134
C#CCN(C)C	141
CN(C)C1C=C1	213

**C11H23N3S**

isomer	enthalpy above the lowest of these (kJ/mol)
C[C@@]1(N)CC[C@]2(C)[C@H](CCCC2(N)N)S1	0
C[C@]1(N)CC[C@]2(C)[C@H](CCCC2(N)N)S1	1
C[C@@]1(N)CC[C@]2(C)[C@@H](CCCC2(N)N)S1	7
C[C@]1(N)CC[C@]2(C)[C@@H](CCCC2(N)N)S1	21

**C8H7F3O2**

isomer	enthalpy above the lowest of these (kJ/mol)
CC#CCOC(=O)/C=C/C(F)(F)F	0
CC#CCOC(=O)/C=C\C(F)(F)F	23